Electron affinities of radicals (computed, gas phase, 298.15 K, ±2 kJ/mol)

{"radical": "[CH2]C(=O)CCOC(=S)CC(F)F", "anion": "[CH2-]C(=O)CCOC(=S)CC(F)F", "electron_affinity_kj_per_mol": 230.8}